Reaction energies, computed (gas phase, 298.15 K, ±0.8 kcal/mol)

| reaction | type | ΔH (kcal/mol) | Gibbs energy of reaction (kcal/mol) |
| --- | --- | --- | --- |
| CC(=O)NCC(N)(C#N)CC#N + C -> CC + N#CCC(N)(C#N)CNC=O | exchange of groups with methane | 9.4 | 9.2 |
| CC(=O)NCC(N)(C#N)CC#N + O -> CC(=O)NCC(N)(CC#N)C(N)=O | addition of water to the C≡N bond | -25.4 | -12.5 |
| CC(=O)NCC(N)(C#N)CC#N + O -> CC(=O)O + N#CCC(N)(C#N)CN | hydrolysis of the C(=O)-N bond | 4.4 | 3.3 |
| CC(=O)NCC(N)(C#N)CC#N + O -> CC(=O)NCC(N)(C#N)CC(N)=O | addition of water to the C≡N bond | -23.2 | -10.5 |
| C(=CC1CCCC(Cn2cnnn2)C1)C1CCCCC1 + C=CC=C -> C1=CCC(C2CCCC(Cn3cnnn3)C2)C(C2CCCCC2)C1 | Diels-Alder reaction with 1,3-butadiene | -35.4 | -18.7 |
| C(=CC1CCCC(Cn2cnnn2)C1)C1CCCCC1 + [H][H] -> c1nnnn1CC1CCCC(CCC2CCCCC2)C1 | hydrogenation of the C=C bond | -26.6 | -17.6 |
| C(=CC1CCCC(Cn2cnnn2)C1)C1CCCCC1 + Br -> BrC(CC1CCCC(Cn2cnnn2)C1)C1CCCCC1 | addition of hydrogen bromide to the C=C bond | -15.2 | -3.3 |
| N#Cc1ccc2ccc([N+](=O)[O-])nc2c1 + O[N+](=O)[O-] -> N#Cc1ccc2ccc([N+](=O)[O-])nc2c1[N+](=O)[O-] + O | nitration of the aromatic ring with nitric acid | -17.7 | -16.6 |
| N#Cc1ccc2ccc([N+](=O)[O-])nc2c1 + ClCl -> N#Cc1cc2nc([N+](=O)[O-])ccc2cc1Cl + Cl | chlorination of the aromatic ring | -26.5 | -25.9 |
| N#Cc1ccc2ccc([N+](=O)[O-])nc2c1 + O -> NC(=O)c1ccc2ccc([N+](=O)[O-])nc2c1 | addition of water to the C≡N bond | -19.5 | -8.2 |
| N#Cc1ccc2ccc([N+](=O)[O-])nc2c1 + ClCl -> N#Cc1ccc2cc(Cl)c([N+](=O)[O-])nc2c1 + Cl | chlorination of the aromatic ring | -22.9 | -22.7 |
| COc1ccc(N(C#N)c2cccc3cccnc23)cn1 + ClCl -> COc1ccc(N(C#N)c2cc(Cl)cc3cccnc23)cn1 + Cl | chlorination of the aromatic ring | -28.0 | -27.3 |
| COc1ccc(N(C#N)c2cccc3cccnc23)cn1 + O[N+](=O)[O-] -> COc1ccc(N(C#N)c2c([N+](=O)[O-])ccc3cccnc23)cn1 + O | nitration of the aromatic ring with nitric acid | -22.3 | -20.9 |
| COc1ccc(N(C#N)c2cccc3cccnc23)cn1 + ClCl -> COc1ccc(N(C#N)c2cccc3c(Cl)ccnc23)cn1 + Cl | chlorination of the aromatic ring | -28.8 | -28.1 |
| COc1ccc(N(C#N)c2cccc3cccnc23)cn1 + O[N+](=O)[O-] -> COc1ccc(N(C#N)c2cccc3ccc([N+](=O)[O-])nc23)cn1 + O | nitration of the aromatic ring with nitric acid | -28.7 | -27.1 |
| COC(=O)c1cc(OC(C)=O)no1 + O -> CC(=O)Oc1cc(C(=O)O)on1 + CO | hydrolysis of the C(=O)-O bond | 5.7 | 4.5 |
| COC(=O)c1cc(OC(C)=O)no1 + ClCl -> CC(=O)Oc1cc(C(=O)OCCl)on1 + Cl | chlorination of a saturated carbon | -27.2 | -26.3 |
| COC(=O)c1cc(OC(C)=O)no1 + O[N+](=O)[O-] -> COC(=O)c1onc(OC(C)=O)c1[N+](=O)[O-] + O | nitration of the aromatic ring with nitric acid | -17.8 | -16.1 |
| COC(=O)c1cc(OC(C)=O)no1 + ClCl -> COC(=O)c1cc(OC(=O)CCl)no1 + Cl | chlorination of a saturated carbon | -21.8 | -21.0 |
| C=CC1CC(N(C)C)CCC1=O + [H][H] -> C=CC1CC(N(C)C)CCC1O | hydrogenation of the C=O bond | -16.6 | -7.9 |
| C=CC1CC(N(C)C)CCC1=O + O -> CN(C)C1CCC(=O)C(CCO)C1 | addition of water to the C=C bond | -9.5 | 2.1 |
| C=CC1CC(N(C)C)CCC1=O + C -> C=C + CC1CC(N(C)C)CCC1=O | exchange of groups with methane | 3.6 | 2.6 |
| C=CC1CC(N(C)C)CCC1=O + C=CC=C -> CN(C)C1CCC(=O)C(C2CC=CCC2)C1 | Diels-Alder reaction with 1,3-butadiene | -39.9 | -24.7 |